## Calculated bond dissociation enthalpies (gas phase, 298.15 K, ±2 kJ/mol)

### CC(=O)OCC(=O)C=CCN(C)C

bond: radicals formed | bond dissociation enthalpy (kJ/mol)
C-N: [CH2]C=CC(=O)COC(C)=O + C[N]C | 261
C-H: CC(=O)OCC(=O)C=C[CH]N(C)C + [H] (hydrogen atom) | 297
C-N: C[N]CC=CC(=O)COC(C)=O + [CH3] (methyl radical) | 326
C-C: [CH2]OC(C)=O + CN(C)CC=C[C]=O | 338
C-O: CC([O])=O + [CH2]C(=O)C=CCN(C)C | 338
C-H: CC(=O)O[CH]C(=O)C=CCN(C)C + [H] (hydrogen atom) | 379
C-C: [CH]=CC(=O)COC(C)=O + [CH2]N(C)C | 387
C-H: [CH2]N(C)CC=CC(=O)COC(C)=O + [H] (hydrogen atom) | 389
C-C: [CH3] (methyl radical) + CN(C)CC=CC(=O)CO[C]=O | 399
C-C: CC(=O)OC[C]=O + [CH]=CCN(C)C | 405
C-H: [CH2]C(=O)OCC(=O)C=CCN(C)C + [H] (hydrogen atom) | 411
C-O: C[C]=O (acetyl radical) + CN(C)CC=CC(=O)C[O] | 414
C-H: CC(=O)OCC(=O)C=[C]CN(C)C + [H] (hydrogen atom) | 452
C-H: CC(=O)OCC(=O)[C]=CCN(C)C + [H] (hydrogen atom) | 452

### CNc1ccccc1OC(O)C=COC

C-O: CNc1ccccc1[O] + COC=C[CH]O | 175
C-O: CNc1ccccc1OC(O)C=C[O] + [CH3] (methyl radical) | 258
C-N: [CH3] (methyl radical) + COC=CC(O)Oc1ccccc1[NH] | 301
N-H: C[N]c1ccccc1OC(O)C=COC + [H] (hydrogen atom) | 356
C-O: CNc1ccccc1O[CH]C=COC + [OH] (hydroxyl radical) | 359
C-H: CNc1ccccc1O[C](O)C=COC + [H] (hydrogen atom) | 360
C-H: [CH2]Nc1ccccc1OC(O)C=COC + [H] (hydrogen atom) | 382
C-H: [CH2]OC=CC(O)Oc1ccccc1NC + [H] (hydrogen atom) | 412
C-N: C[NH] + COC=CC(O)Oc1[c]cccc1 | 421
C-C: CNc1ccccc1O[CH]O + [CH]=COC | 421
C-O: [CH]=CC(O)Oc1ccccc1NC + C[O] (methoxy radical) | 427
C-O: CNc1[c]cccc1 + COC=CC([O])O | 427
O-H: CNc1ccccc1OC([O])C=COC + [H] (hydrogen atom) | 444
C-H: CNc1ccccc1OC(O)C=[C]OC + [H] (hydrogen atom) | 461
C-H: CNc1[c]cccc1OC(O)C=COC + [H] (hydrogen atom) | 471
C-H: CNc1ccccc1OC(O)[C]=COC + [H] (hydrogen atom) | 471
C-H: CNc1c[c]ccc1OC(O)C=COC + [H] (hydrogen atom) | 472
C-H: CNc1cc[c]cc1OC(O)C=COC + [H] (hydrogen atom) | 475
C-H: CNc1ccc[c]c1OC(O)C=COC + [H] (hydrogen atom) | 478

### NCC1CC(F)CCC1=O

C-C: [CH2]N + O=C1[CH]CC(F)CC1 | 319
C-N: [NH2] (amino radical) + [CH2]C1CC(F)CCC1=O | 367
C-H: NC[C]1CC(F)CCC1=O + [H] (hydrogen atom) | 380
C-H: N[CH]C1CC(F)CCC1=O + [H] (hydrogen atom) | 388
C-H: NCC1CC(F)C[CH]C1=O + [H] (hydrogen atom) | 389
C-H: NCC1C[C](F)CCC1=O + [H] (hydrogen atom) | 418
C-H: NCC1CC(F)[CH]CC1=O + [H] (hydrogen atom) | 418
C-H: NCC1[CH]C(F)CCC1=O + [H] (hydrogen atom) | 419
N-H: [NH]CC1CC(F)CCC1=O + [H] (hydrogen atom) | 422
C-F: NCC1C[CH]CCC1=O + [F] (fluorine atom) | 483

### CCC(CC(C)C)=NO

N-O: CCC(=[N])CC(C)C + [OH] (hydroxyl radical) | 260
C-C: [CH2]C(CC)=NO + C[CH]C (isopropyl radical) | 315
C-C: [CH3] (methyl radical) + [CH2]C(CC(C)C)=NO | 321
O-H: CCC(CC(C)C)=N[O] + [H] (hydrogen atom) | 353
C-H: C[CH]C(CC(C)C)=NO + [H] (hydrogen atom) | 363
C-H: CCC([CH]C(C)C)=NO + [H] (hydrogen atom) | 365
C-C: C[CH]CC(CC)=NO + [CH3] (methyl radical) | 371
C-C: [CH2]C (ethyl radical) + CC(C)C[C]=NO | 399
C-C: CC[C]=NO + [CH2]C(C)C | 403
C-H: CCC(C[C](C)C)=NO + [H] (hydrogen atom) | 406
C-H: [CH2]CC(CC(C)C)=NO + [H] (hydrogen atom) | 425
C-H: [CH2]C(C)CC(CC)=NO + [H] (hydrogen atom) | 426

### C=COC(C=CS(C)(=O)=O)c1ccc(F)cc1

C-O: C=C[O] + CS(=O)(=O)C=C[CH]c1ccc(F)cc1 | 195
C-S: C=COC(C=C[S](=O)=O)c1ccc(F)cc1 + [CH3] (methyl radical) | 302
C-H: C=CO[C](C=CS(C)(=O)=O)c1ccc(F)cc1 + [H] (hydrogen atom) | 333
C-S: [CH]=CC(OC=C)c1ccc(F)cc1 + C[S](=O)=O | 343
C-C: C=CO[CH]C=CS(C)(=O)=O + Fc1cc[c]cc1 | 357
C-C: C=CO[CH]c1ccc(F)cc1 + [CH]=CS(C)(=O)=O | 369
C-O: [CH]=C (vinyl radical) + CS(=O)(=O)C=CC([O])c1ccc(F)cc1 | 426
C-H: [CH2]S(=O)(=O)C=CC(OC=C)c1ccc(F)cc1 + [H] (hydrogen atom) | 436
C-H: C=COC([C]=CS(C)(=O)=O)c1ccc(F)cc1 + [H] (hydrogen atom) | 453
C-H: C=[C]OC(C=CS(C)(=O)=O)c1ccc(F)cc1 + [H] (hydrogen atom) | 457
C-H: C=COC(C=[C]S(C)(=O)=O)c1ccc(F)cc1 + [H] (hydrogen atom) | 465
C-H: [CH]=COC(C=CS(C)(=O)=O)c1ccc(F)cc1 + [H] (hydrogen atom) | 471
C-H: C=COC(C=CS(C)(=O)=O)c1[c]cc(F)cc1 + [H] (hydrogen atom) | 473
C-H: C=COC(C=CS(C)(=O)=O)c1c[c]c(F)cc1 + [H] (hydrogen atom) | 483
C-F: C=COC(C=CS(C)(=O)=O)c1cc[c]cc1 + [F] (fluorine atom) | 529

### COCC=C(O)CC1CCC1

C-O: C[O] (methoxy radical) + [CH2]C=C(O)CC1CCC1 | 305
C-C: [CH2]C(O)=CCOC + [CH]1CCC1 | 329
C-H: CO[CH]C=C(O)CC1CCC1 + [H] (hydrogen atom) | 342
C-O: [CH3] (methyl radical) + [O]CC=C(O)CC1CCC1 | 345
O-H: COCC=C([O])CC1CCC1 + [H] (hydrogen atom) | 358
C-H: COCC=C(O)[CH]C1CCC1 + [H] (hydrogen atom) | 366
C-H: [CH2]OCC=C(O)CC1CCC1 + [H] (hydrogen atom) | 407
C-H: COCC=C(O)C[C]1CCC1 + [H] (hydrogen atom) | 415
C-H: COCC=C(O)CC1C[CH]C1 + [H] (hydrogen atom) | 418
C-H: COCC=C(O)CC1[CH]CC1 + [H] (hydrogen atom) | 423
C-C: [CH2]OC + [CH]=C(O)CC1CCC1 | 427
C-C: COCC=[C]O + [CH2]C1CCC1 | 434
C-O: COCC=[C]CC1CCC1 + [OH] (hydroxyl radical) | 470
C-H: COC[C]=C(O)CC1CCC1 + [H] (hydrogen atom) | 474